Molecules relaxed and distorted, calculated positions (Å). Atoms in the order of the SMILES, hydrogens last

C#CCCSCc1ccco1

Relaxed:
{"atoms": ["C", "C", "C", "C", "S", "C", "C", "C", "C", "C", "O", "H", "H", "H", "H", "H", "H", "H", "H", "H", "H"],
 "positions": [[-2.694, 2.376, 1.043], [-1.768, 1.631, 1.239], [-0.677, 0.681, 1.455], [-1.175, -0.761, 1.324], [0.127, -1.994, 1.549], [0.674, -2.208, -0.175], [1.075, -0.954, -0.846], [0.491, -0.214, -1.824], [1.311, 0.949, -1.993], [2.325, 0.821, -1.105], [2.2, -0.335, -0.397], [-3.5, 3.046, 0.873], [0.116, 0.873, 0.733], [-0.25, 0.825, 2.447], [-1.644, -0.917, 0.352], [-1.925, -0.963, 2.086], [1.506, -2.907, -0.116], [-0.127, -2.672, -0.748], [-0.412, -0.463, -2.352], [1.163, 1.764, -2.678], [3.181, 1.425, -0.868]]}

1.680 eV higher:
{"atoms": ["C", "C", "C", "C", "S", "C", "C", "C", "C", "C", "O", "H", "H", "H", "H", "H", "H", "H", "H", "H", "H"],
 "positions": [[-2.743, 2.402, 1.076], [-1.799, 1.647, 1.234], [-0.613, 0.628, 1.443], [-1.226, -0.732, 1.368], [0.121, -2.006, 1.501], [0.654, -2.27, -0.201], [1.095, -0.959, -0.764], [0.485, -0.188, -1.912], [1.331, 0.984, -1.961], [2.333, 0.821, -1.113], [2.176, -0.303, -0.388], [-3.51, 3.061, 0.926], [0.02, 0.787, 0.709], [-0.233, 0.894, 2.509], [-1.6, -0.913, 0.392], [-1.938, -0.964, 2.024], [1.5, -2.922, -0.057], [-0.191, -2.673, -0.728], [-0.458, -0.467, -2.366], [1.09, 1.76, -2.637], [3.187, 1.493, -0.9]]}

CCNC(=O)[C@H](N)CC

8.761 eV higher:
{"atoms": ["C", "C", "N", "C", "O", "C", "N", "C", "C", "H", "H", "H", "H", "H", "H", "H", "H", "H", "H", "H", "H", "H", "H"],
 "positions": [[-1.026, -1.906, 2.006], [-1.523, -0.373, 1.884], [-1.441, 0.249, 0.942], [-0.088, 0.724, 0.412], [0.758, 0.684, 1.367], [0.252, 1.451, -0.839], [-0.899, 1.036, -1.722], [1.517, 0.935, -1.31], [1.691, -0.499, -1.497], [-1.52, -2.408, 3.025], [-1.687, -2.249, 1.229], [-0.121, -1.932, 1.887], [-2.643, -0.26, 2.207], [-1.116, 0.126, 2.717], [-2.031, 0.338, 0.143], [0.27, 2.404, -0.845], [-0.749, 1.903, -2.551], [-0.71, 0.098, -2.209], [1.796, 1.482, -2.312], [2.338, 1.299, -0.431], [2.954, -0.791, -1.934], [1.206, -0.977, -2.203], [1.715, -1.177, -0.668]]}

Relaxed:
{"atoms": ["C", "C", "N", "C", "O", "C", "N", "C", "C", "H", "H", "H", "H", "H", "H", "H", "H", "H", "H", "H", "H", "H", "H"],
 "positions": [[-1.176, -1.838, 2.129], [-1.566, -0.371, 2.048], [-1.197, 0.229, 0.783], [0.049, 0.69, 0.56], [0.943, 0.645, 1.393], [0.277, 1.317, -0.818], [-0.824, 1.005, -1.731], [1.672, 0.957, -1.328], [1.868, -0.536, -1.553], [-1.451, -2.254, 3.098], [-1.676, -2.415, 1.352], [-0.101, -1.94, 2.003], [-2.64, -0.248, 2.176], [-1.065, 0.188, 2.837], [-1.851, 0.326, 0.024], [0.244, 2.395, -0.64], [-0.863, 1.691, -2.473], [-0.668, 0.108, -2.174], [1.847, 1.504, -2.257], [2.397, 1.309, -0.595], [2.876, -0.741, -1.909], [1.18, -0.935, -2.301], [1.723, -1.086, -0.624]]}

Cc1ccc(/C=C/C=C\CN)cc1

0.679 eV higher:
{"atoms": ["C", "C", "C", "C", "C", "C", "C", "C", "C", "C", "N", "C", "C", "H", "H", "H", "H", "H", "H", "H", "H", "H", "H", "H", "H", "H", "H", "H"],
 "positions": [[2.587, 4.368, 1.029], [1.719, 3.142, 1.015], [1.963, 2.19, -0.074], [1.078, 1.04, -0.013], [0.09, 0.828, 0.958], [-0.786, -0.342, 0.97], [-0.836, -1.324, 0.052], [-1.76, -2.436, 0.164], [-1.885, -3.471, -0.685], [-1.106, -3.7, -1.939], [-2.036, -3.939, -3.046], [-0.056, 1.793, 1.956], [0.744, 2.931, 1.983], [2.428, 4.968, 0.131], [2.37, 4.993, 1.893], [3.642, 4.1, 1.059], [2.628, 2.313, -0.745], [1.231, 0.312, -0.797], [-1.467, -0.403, 1.814], [-0.176, -1.291, -0.806], [-2.409, -2.416, 1.033], [-2.634, -4.225, -0.474], [-0.506, -4.605, -1.822], [-0.411, -2.876, -2.122], [-2.585, -3.108, -3.218], [-1.527, -4.139, -3.897], [-0.811, 1.652, 2.719], [0.606, 3.662, 2.769]]}

Relaxed:
{"atoms": ["C", "C", "C", "C", "C", "C", "C", "C", "C", "C", "N", "C", "C", "H", "H", "H", "H", "H", "H", "H", "H", "H", "H", "H", "H", "H", "H", "H"],
 "positions": [[2.587, 4.368, 1.029], [1.719, 3.142, 1.015], [1.872, 2.174, 0.018], [1.078, 1.04, -0.013], [0.09, 0.828, 0.958], [-0.786, -0.342, 0.97], [-0.836, -1.324, 0.052], [-1.76, -2.436, 0.164], [-1.885, -3.471, -0.685], [-1.106, -3.7, -1.939], [-2.036, -3.939, -3.046], [-0.056, 1.793, 1.956], [0.744, 2.931, 1.983], [2.428, 4.968, 0.131], [2.37, 4.993, 1.893], [3.642, 4.1, 1.059], [2.628, 2.313, -0.745], [1.231, 0.312, -0.797], [-1.467, -0.403, 1.814], [-0.176, -1.291, -0.806], [-2.409, -2.416, 1.033], [-2.634, -4.225, -0.474], [-0.506, -4.605, -1.822], [-0.411, -2.876, -2.122], [-2.585, -3.108, -3.218], [-1.527, -4.139, -3.897], [-0.811, 1.652, 2.719], [0.606, 3.662, 2.769]]}

OC[SiH2]OCc1ccncc1

Relaxed:
{"atoms": ["O", "C", "Si", "O", "C", "C", "C", "C", "N", "C", "C", "H", "H", "H", "H", "H", "H", "H", "H", "H", "H", "H"],
 "positions": [[1.414, 1.566, -0.825], [1.591, 1.739, 0.587], [-0.042, 2.349, 1.275], [-1.212, 1.206, 1.147], [-1.552, 0.612, -0.093], [-0.865, -0.712, -0.292], [-0.711, -1.241, -1.57], [-0.093, -2.475, -1.719], [0.376, -3.201, -0.699], [0.22, -2.684, 0.521], [-0.388, -1.46, 0.776], [2.178, 1.104, -1.175], [1.862, 0.793, 1.067], [2.389, 2.458, 0.802], [-0.432, 3.563, 0.53], [0.096, 2.629, 2.714], [-1.305, 1.27, -0.93], [-2.633, 0.46, -0.094], [-1.05, -0.698, -2.441], [0.04, -2.902, -2.704], [0.603, -3.28, 1.34], [-0.484, -1.093, 1.787]]}

0.246 eV higher:
{"atoms": ["O", "C", "Si", "O", "C", "C", "C", "C", "N", "C", "C", "H", "H", "H", "H", "H", "H", "H", "H", "H", "H", "H"],
 "positions": [[1.414, 1.566, -0.825], [1.563, 1.833, 0.54], [-0.042, 2.349, 1.275], [-1.212, 1.206, 1.147], [-1.552, 0.612, -0.093], [-0.865, -0.712, -0.292], [-0.711, -1.241, -1.57], [-0.093, -2.475, -1.719], [0.376, -3.201, -0.699], [0.22, -2.684, 0.521], [-0.388, -1.46, 0.776], [2.178, 1.104, -1.175], [1.862, 0.793, 1.067], [2.389, 2.458, 0.802], [-0.432, 3.563, 0.53], [0.096, 2.629, 2.714], [-1.305, 1.27, -0.93], [-2.633, 0.46, -0.094], [-1.05, -0.698, -2.441], [0.04, -2.902, -2.704], [0.603, -3.28, 1.34], [-0.484, -1.093, 1.787]]}

C=Cc1cccc(OP(=O)(O)O)c1

0.338 eV higher:
{"atoms": ["C", "C", "C", "C", "C", "C", "C", "O", "P", "O", "O", "O", "C", "H", "H", "H", "H", "H", "H", "H", "H", "H"],
 "positions": [[1.245, -1.499, 2.759], [0.109, -0.795, 2.741], [-0.546, -0.23, 1.553], [-1.69, 0.552, 1.718], [-2.334, 1.114, 0.62], [-1.845, 0.907, -0.66], [-0.709, 0.123, -0.815], [-0.314, -0.085, -2.017], [1.227, 0.092, -2.542], [2.23, -0.749, -1.903], [1.104, -0.082, -4.102], [1.428, 1.643, -2.337], [-0.06, -0.453, 0.26], [1.804, -1.723, 1.861], [1.646, -1.867, 3.692], [-0.396, -0.598, 3.68], [-2.075, 0.722, 2.714], [-3.219, 1.718, 0.764], [-2.32, 1.332, -1.532], [1.552, -0.882, -4.389], [2.32, 1.841, -2.041], [0.814, -1.062, 0.081]]}

Relaxed:
{"atoms": ["C", "C", "C", "C", "C", "C", "C", "O", "P", "O", "O", "O", "C", "H", "H", "H", "H", "H", "H", "H", "H", "H"],
 "positions": [[1.245, -1.499, 2.759], [0.109, -0.795, 2.741], [-0.546, -0.23, 1.553], [-1.69, 0.552, 1.718], [-2.334, 1.114, 0.62], [-1.845, 0.907, -0.66], [-0.709, 0.123, -0.815], [-0.28, -0.103, -2.121], [1.227, 0.092, -2.542], [2.23, -0.749, -1.903], [1.104, -0.082, -4.102], [1.428, 1.643, -2.337], [-0.06, -0.453, 0.26], [1.804, -1.723, 1.861], [1.646, -1.867, 3.692], [-0.396, -0.598, 3.68], [-2.075, 0.722, 2.714], [-3.219, 1.718, 0.764], [-2.32, 1.332, -1.532], [1.552, -0.882, -4.389], [2.32, 1.841, -2.041], [0.814, -1.062, 0.081]]}

CC(=O)C/C=C\OCN(C)C

Relaxed:
{"atoms": ["C", "C", "O", "C", "C", "C", "O", "C", "N", "C", "C", "H", "H", "H", "H", "H", "H", "H", "H", "H", "H", "H", "H", "H", "H", "H"],
 "positions": [[-0.431, 1.998, -2.689], [-0.978, 0.653, -3.088], [-1.274, 0.386, -4.232], [-1.124, -0.369, -1.972], [0.214, -0.972, -1.657], [0.974, -0.595, -0.627], [0.609, 0.411, 0.21], [1.269, 0.437, 1.493], [0.595, -0.26, 2.529], [0.555, -1.701, 2.342], [-0.724, 0.28, 2.812], [0.426, 1.88, -2.028], [-1.198, 2.532, -2.125], [-0.166, 2.571, -3.571], [-1.82, -1.134, -2.31], [-1.516, 0.122, -1.081], [0.605, -1.731, -2.318], [1.938, -1.051, -0.426], [1.32, 1.491, 1.751], [2.273, 0.027, 1.375], [0.185, -2.167, 3.254], [-0.093, -2.005, 1.511], [1.561, -2.073, 2.153], [-0.65, 1.354, 2.974], [-1.111, -0.18, 3.719], [-1.436, 0.098, 1.998]]}

0.365 eV higher:
{"atoms": ["C", "C", "O", "C", "C", "C", "O", "C", "N", "C", "C", "H", "H", "H", "H", "H", "H", "H", "H", "H", "H", "H", "H", "H", "H", "H"],
 "positions": [[-0.431, 1.998, -2.689], [-0.978, 0.653, -3.088], [-1.274, 0.386, -4.232], [-1.124, -0.369, -1.972], [0.214, -0.972, -1.657], [0.974, -0.595, -0.627], [0.609, 0.411, 0.21], [1.269, 0.437, 1.493], [0.595, -0.26, 2.529], [0.555, -1.701, 2.342], [-0.724, 0.28, 2.812], [0.426, 1.88, -2.028], [-1.198, 2.532, -2.125], [-0.166, 2.571, -3.571], [-1.737, -1.042, -2.27], [-1.516, 0.122, -1.081], [0.605, -1.731, -2.318], [1.938, -1.051, -0.426], [1.32, 1.491, 1.751], [2.273, 0.027, 1.375], [0.185, -2.167, 3.254], [-0.093, -2.005, 1.511], [1.561, -2.073, 2.153], [-0.65, 1.354, 2.974], [-1.111, -0.18, 3.719], [-1.436, 0.098, 1.998]]}